## Isomers, computed (gas phase, 298.15 K)

### C11H15NO2 (±1 kJ/mol)

| isomer | enthalpy above the lowest of these (kJ/mol) |
| --- | --- |
| N[C@@](O)(CCc1ccccc1)[C@@H]1CO1 | 0 |
| N[C@@](O)(CCc1ccccc1)[C@H]1CO1 | 0 |

### C11H20OSi (±1 kJ/mol)

| isomer | enthalpy above the lowest of these (kJ/mol) |
| --- | --- |
| CC(=O)C[C@@H]1C[C@H]1/C=C\[Si](C)(C)C | 5 |
| CC(=O)C[C@@H]1C[C@@H]1/C=C/[Si](C)(C)C | 0 |
| CC(=O)C[C@@H]1C[C@H]1/C=C/[Si](C)(C)C | 5 |
| CC(=O)C[C@@H]1C[C@@H]1/C=C\[Si](C)(C)C | 5 |

### C11H11NO2 (±3 kJ/mol)

| isomer | enthalpy above the lowest of these (kJ/mol) |
| --- | --- |
| CC(=O)N/C=C/c1cccc(C=O)c1 | 0 |
| C=C/C=N/C(=O)COc1ccccc1 | 132 |
| CC(=O)O[C@@H]1C=C(c2ccncc2)C1 | 106 |
| CN(C)c1cc2ccc(C=O)cc2o1 | 57 |

### C6H14N4O (±0.9 kJ/mol)

| isomer | enthalpy above the lowest of these (kJ/mol) |
| --- | --- |
| CN[C@@H]1CNCN[C@H]1/C=N\O | 8 |
| CN[C@@H]1CNCN[C@@H]1/C=N\O | 9 |
| CN[C@@H]1CNCN[C@@H]1/C=N/O | 7 |
| CN[C@@H]1CNCN[C@H]1/C=N/O | 0 |

### C7H6N2O (±0.8 kJ/mol)

| isomer | enthalpy above the lowest of these (kJ/mol) |
| --- | --- |
| C=C(C#N)CO/C=C\C#N | 3 |
| C=C(C#N)CO/C=C/C#N | 0 |

### C11H15NOS (±1 kJ/mol)

| isomer | enthalpy above the lowest of these (kJ/mol) |
| --- | --- |
| C=CO[C@@H](/C=C/c1cccs1)N(C)C | 0 |
| C=CO[C@@H](/C=C\c1cccs1)N(C)C | 2 |

### C7H14O (±0.8 kJ/mol)

| isomer | enthalpy above the lowest of these (kJ/mol) |
| --- | --- |
| CC(C)(C)[C@@H]1C[C@H]1O | 0 |
| CC(C)(C)[C@@H]1C[C@@H]1O | 8 |

### C11H18O2S (±1 kJ/mol)

| isomer | enthalpy above the lowest of these (kJ/mol) |
| --- | --- |
| CC(C)(C)C[C@@H](O)[C@H](O)c1cccs1 | 0 |
| CC(C)(C)C[C@@H](O)[C@@H](O)c1cccs1 | 2 |